# Conformers (calculated, isolated molecules, atoms numbered as in the SMILES, hydrogens last, ±0.1 kcal/mol)

## C1CC[C@@H]2Oc3n[nH]nc3[C@@H]2OC1

| conformer | shape | ΔE (kcal/mol) |
| --- | --- | --- |
| 1 | differs in other angles | 0.00 |
| 2 | differs in other angles | 1.95 |
| 3 | differs in other angles | 2.56 |

## C1CC[C@@H]2Oc3n[nH]nc3[C@H]2OC1

| conformer | shape | ΔE (kcal/mol) |
| --- | --- | --- |
| 1 | differs in other angles | 0.00 |
| 2 | differs in other angles | 0.78 |

## Nc1ccc([C@H]2C=C[C@H](CCl)C=C2)cc1

| conformer | shape | ΔE (kcal/mol) |
| --- | --- | --- |
| 1 | H16-N1-C2-C3 27°; C4-C5-C6-C7 124°; C8-C9-C10-Cl11 172° | 0.00 |
| 2 | H16-N1-C2-C3 156°; C4-C5-C6-C7 116°; C8-C9-C10-Cl11 -63° | 0.66 |

## O[C@@H]1CC[C@H]2CNC[C@@H]2C1

| conformer | shape | ΔE (kcal/mol) |
| --- | --- | --- |
| 1 | H11-O1-C2-C3 179°; O1 on C2 equatorial; C6 on C5 equatorial; C8 on C9 equatorial | 0.00 |
| 2 | H11-O1-C2-C3 -57°; O1 on C2 equatorial; C6 on C5 equatorial; C8 on C9 equatorial | 0.02 |
| 3 | H11-O1-C2-C3 -57° | 5.39 |
| 4 | H11-O1-C2-C3 -177° | 5.49 |
| 5 | H11-O1-C2-C3 61° | 6.44 |